Tautomeric equilibria (computed, isolated molecules, 298.15 K, ±1.7 kJ/mol):

| tautomer A | tautomer B | ΔH (A to B) (kJ/mol) | ΔG (A to B) (kJ/mol) |
| --- | --- | --- | --- |
| COC(=O)COCOCS(C)=O | COC(O)=COCOCS(C)=O | 110 | 111 |
| CS(=O)(=O)c1nnc[nH]1 | CS(=O)(=O)c1nc[nH]n1 | -13 | -13 |
| CS(=O)(=O)c1nnc[nH]1 | CS(=O)(=O)c1ncn[nH]1 | -19 | -18 |